Effects of one substituent, calculated (isolated molecules, 298.15 K, from a machine-learned potential, ±0.02 eV)

Addition of hydrogen cyanide to the carbonyl group with C#N

{"substituent": "dimethylamino", "molecule": "CC(=O)CC(=O)N(C)C", "product": "CN(C)C(=O)CC(C)(O)C#N", "reaction_enthalpy_ev": -0.595}
{"substituent": "methylthio", "molecule": "CSC(=O)CC(C)=O", "product": "CSC(=O)CC(C)(O)C#N", "reaction_enthalpy_ev": -0.582}
{"substituent": "hydroxy", "molecule": "CC(=O)CC(=O)O", "product": "CC(O)(C#N)CC(=O)O", "reaction_enthalpy_ev": -0.582}
{"substituent": "methyl", "molecule": "acetylacetone (CC(=O)CC(C)=O)", "product": "CC(=O)CC(C)(O)C#N", "reaction_enthalpy_ev": -0.569}
{"substituent": "mercapto", "molecule": "CC(=O)CC(=O)S", "product": "CC(O)(C#N)CC(=O)S", "reaction_enthalpy_ev": -0.564}
{"substituent": "chloro", "molecule": "CC(=O)CC(=O)Cl", "product": "CC(O)(C#N)CC(=O)Cl", "reaction_enthalpy_ev": -0.544}
{"substituent": "bromo", "molecule": "CC(=O)CC(=O)Br", "product": "CC(O)(C#N)CC(=O)Br", "reaction_enthalpy_ev": -0.538}
{"substituent": "nitro", "molecule": "CC(=O)CC(=O)[N+](=O)[O-]", "product": "CC(O)(C#N)CC(=O)[N+](=O)[O-]", "reaction_enthalpy_ev": -0.388}

Bond dissociation enthalpy

{"substituent": "tert-butyl", "molecule": "CN(CC(C)(C)C)C(=O)CF", "product": "C[N]CC(C)(C)C + O=[C]CF", "bond_dissociation_enthalpy_ev": 3.882}
{"substituent": "carbamoyl", "molecule": "CN(CC(N)=O)C(=O)CF", "product": "C[N]CC(N)=O + O=[C]CF", "bond_dissociation_enthalpy_ev": 3.933}
{"substituent": "carboxy", "molecule": "CN(CC(=O)O)C(=O)CF", "product": "C[N]CC(=O)O + O=[C]CF", "bond_dissociation_enthalpy_ev": 3.933}
{"substituent": "cyclopropyl", "molecule": "CN(CC1CC1)C(=O)CF", "product": "C[N]CC1CC1 + O=[C]CF", "bond_dissociation_enthalpy_ev": 3.953}
{"substituent": "amino", "molecule": "CN(CN)C(=O)CF", "product": "C[N]CN + O=[C]CF", "bond_dissociation_enthalpy_ev": 3.969}
{"substituent": "formyl", "molecule": "CN(CC=O)C(=O)CF", "product": "C[N]CC=O + O=[C]CF", "bond_dissociation_enthalpy_ev": 3.970}
{"substituent": "methoxy", "molecule": "COCN(C)C(=O)CF", "product": "C[N]COC + O=[C]CF", "bond_dissociation_enthalpy_ev": 3.981}
{"substituent": "acetyl", "molecule": "CC(=O)CN(C)C(=O)CF", "product": "C[N]CC(C)=O + O=[C]CF", "bond_dissociation_enthalpy_ev": 3.992}
{"substituent": "phenyl", "molecule": "CN(Cc1ccccc1)C(=O)CF", "product": "C[N]Cc1ccccc1 + O=[C]CF", "bond_dissociation_enthalpy_ev": 4.001}
{"substituent": "benzyl", "molecule": "CN(CCc1ccccc1)C(=O)CF", "product": "C[N]CCc1ccccc1 + O=[C]CF", "bond_dissociation_enthalpy_ev": 4.031}
{"substituent": "methoxycarbonyl", "molecule": "COC(=O)CN(C)C(=O)CF", "product": "C[N]CC(=O)OC + O=[C]CF", "bond_dissociation_enthalpy_ev": 4.063}
{"substituent": "acetamido", "molecule": "CC(=O)NCN(C)C(=O)CF", "product": "C[N]CNC(C)=O + O=[C]CF", "bond_dissociation_enthalpy_ev": 4.063}

Deprotonation enthalpy

{"substituent": "nitro", "molecule": "O=[N+]([O-])c1nc(Br)c[nH]1", "product": "O=[N+]([O-])c1nc(Br)c[n-]1", "deprotonation_enthalpy_ev": 13.852}
{"substituent": "cyano", "molecule": "N#Cc1nc(Br)c[nH]1", "product": "N#Cc1nc(Br)c[n-]1", "deprotonation_enthalpy_ev": 13.877}
{"substituent": "carboxy", "molecule": "O=C(O)c1nc(Br)c[nH]1", "product": "O=C(O)c1nc(Br)c[n-]1", "deprotonation_enthalpy_ev": 14.105}
{"substituent": "bromo", "molecule": "Brc1c[nH]c(Br)n1", "product": "Brc1c[n-]c(Br)n1", "deprotonation_enthalpy_ev": 14.256}
{"substituent": "fluoro", "molecule": "Fc1nc(Br)c[nH]1", "product": "Fc1nc(Br)c[n-]1", "deprotonation_enthalpy_ev": 14.299}
{"substituent": "phenyl", "molecule": "Brc1c[nH]c(-c2ccccc2)n1", "product": "Brc1c[n-]c(-c2ccccc2)n1", "deprotonation_enthalpy_ev": 14.409}
{"substituent": "acetamido", "molecule": "CC(=O)Nc1nc(Br)c[nH]1", "product": "CC(=O)Nc1nc(Br)c[n-]1", "deprotonation_enthalpy_ev": 14.493}
{"substituent": "methylthio", "molecule": "CSc1nc(Br)c[nH]1", "product": "CSc1nc(Br)c[n-]1", "deprotonation_enthalpy_ev": 14.540}
{"substituent": "dimethylamino", "molecule": "CN(C)c1nc(Br)c[nH]1", "product": "CN(C)c1nc(Br)c[n-]1", "deprotonation_enthalpy_ev": 14.692}
{"substituent": "H", "molecule": "Brc1c[nH]cn1", "product": "Brc1c[n-]cn1", "deprotonation_enthalpy_ev": 14.694}
{"substituent": "cyclopropyl", "molecule": "Brc1c[nH]c(C2CC2)n1", "product": "Brc1c[n-]c(C2CC2)n1", "deprotonation_enthalpy_ev": 14.708}
{"substituent": "methoxy", "molecule": "COc1nc(Br)c[nH]1", "product": "COc1nc(Br)c[n-]1", "deprotonation_enthalpy_ev": 14.720}